Computed electron affinities of radicals (gas phase, 298.15 K, machine-learned potential, ±1.9 kJ/mol):

| radical | anion | electron affinity (kJ/mol) |
| --- | --- | --- |
| CC(C)B[CH]C(N)=O | CC(C)B[CH-]C(N)=O | 273.3 |